Enthalpies of homolysis (computed, gas phase, 298.15 K, ±2 kJ/mol)

N#Cc1cccc(C#N)n1

bond	radicals formed	enthalpy of homolysis (kJ/mol)
C-C	[C]#N + N#Cc1ccc[c]n1	521.2
C-H	N#Cc1[c]ccc(C#N)n1 + [H]	482.7
C-H	N#Cc1c[c]cc(C#N)n1 + [H]	476.2

CC(=O)c1cccc2cc(C(=O)O)[nH]c12

bond	radicals formed	enthalpy of homolysis (kJ/mol)
C-C	[CH3] + O=[C]c1cccc2cc(C(=O)O)[nH]c12	362.2
C-C	C[C]=O + O=C(O)c1cc2ccc[c]c2[nH]1	432.1
C-C	CC(=O)c1cccc2c[c][nH]c12 + O=[C]O	478.3
C-O	CC(=O)c1cccc2cc([C]=O)[nH]c12 + [OH]	459.8
C-H	[CH2]C(=O)c1cccc2cc(C(=O)O)[nH]c12 + [H]	404.6
C-H	CC(=O)c1[c]ccc2cc(C(=O)O)[nH]c12 + [H]	469.9
C-H	CC(=O)c1c[c]cc2cc(C(=O)O)[nH]c12 + [H]	474.7
C-H	CC(=O)c1cc[c]c2cc(C(=O)O)[nH]c12 + [H]	474.0
C-H	CC(=O)c1cccc2[c]c(C(=O)O)[nH]c12 + [H]	505.8
O-H	CC(=O)c1cccc2cc(C([O])=O)[nH]c12 + [H]	465.0
N-H	CC(=O)c1cccc2c1[N]C(C(=O)O)=C2 + [H]	424.9

CCc1ccncc1C(C)=O

bond	radicals formed	enthalpy of homolysis (kJ/mol)
C-C	[CH3] + [CH2]c1ccncc1C(C)=O	328.7
C-C	[CH2]C + CC(=O)c1[c]ccnc1	419.6
C-C	CCc1[c]cncc1 + C[C]=O	401.4
C-C	CCc1ccncc1[C]=O + [CH3]	349.1
C-H	[CH2]Cc1ccncc1C(C)=O + [H]	426.4
C-H	C[CH]c1ccncc1C(C)=O + [H]	369.2
C-H	CCc1[c]cncc1C(C)=O + [H]	473.3
C-H	CCc1c[c]ncc1C(C)=O + [H]	450.3
C-H	CCc1ccn[c]c1C(C)=O + [H]	440.9
C-H	[CH2]C(=O)c1cnccc1CC + [H]	401.3